Conformers, calculated (gas phase, atoms numbered as in the SMILES, hydrogens last, ±0.4 kJ/mol):

C[C@H]([C@@H]1CCS1)[C@](N)(C#N)/C=N/c1cnccn1:

conformer,shape,energy above the lowest (kJ/mol)
1,C1-C2-C3-C4 163°; C1-C2-C7-N8 62°; C2-C7-N8-H28 -87°; C2-C7-C11-N12 -131°; C11-N12-C13-C14 160°,0.0
2,C1-C2-C3-C4 162°; C1-C2-C7-N8 61°; C2-C7-N8-H28 -87°; C2-C7-C11-N12 -129°; C11-N12-C13-C14 -164°,1.6
3,C1-C2-C3-C4 61°; C1-C2-C7-N8 64°; C2-C7-N8-H28 -84°; C2-C7-C11-N12 -135°; C11-N12-C13-C14 158°,6.9
4,C1-C2-C3-C4 160°; C1-C2-C7-N8 -178°; C2-C7-N8-H28 -172°; C2-C7-C11-N12 -93°; C11-N12-C13-C14 -161°,7.8
5,C1-C2-C3-C4 159°; C1-C2-C7-N8 -67°; C2-C7-N8-H28 154°; C2-C7-C11-N12 -131°; C11-N12-C13-C14 -167°,8.5

CC(=O)C[C@H]1CC[C@H]([SiH3])C1:

conformer,shape,energy above the lowest (kJ/mol)
1,C1-C2-C4-C5 175°; C2-C4-C5-C6 174°,0.0
2,C1-C2-C4-C5 -172°; C2-C4-C5-C6 68°,0.3
3,C1-C2-C4-C5 173°; C2-C4-C5-C6 176°,2.4
4,C1-C2-C4-C5 177°; C2-C4-C5-C6 -63°,2.8
5,C1-C2-C4-C5 -176°; C2-C4-C5-C6 73°,2.8

COCC(=C=O)Oc1ccccc1:

conformer,shape,energy above the lowest (kJ/mol)
1,C1-O2-C3-C4 -175°; O2-C3-C4-C5 -106°; C3-C4-O7-C8 -95°; C4-O7-C8-C9 4°,0.0
2,C1-O2-C3-C4 -175°; O2-C3-C4-C5 -106°; C3-C4-O7-C8 -97°; C4-O7-C8-C9 9°,0.1
3,C1-O2-C3-C4 80°; O2-C3-C4-C5 -110°; C3-C4-O7-C8 -93°; C4-O7-C8-C9 170°,1.0
4,C1-O2-C3-C4 79°; O2-C3-C4-C5 -105°; C3-C4-O7-C8 -97°; C4-O7-C8-C9 -174°,1.3
5,C1-O2-C3-C4 -173°; O2-C3-C4-C5 -103°; C3-C4-O7-C8 79°; C4-O7-C8-C9 -167°,2.7

C#CC/N=C/CCc1ccccc1:

conformer,shape,energy above the lowest (kJ/mol)
1,C2-C3-N4-C5 -122°; N4-C5-C6-C7 -18°; C5-C6-C7-C8 -74°; C6-C7-C8-C9 97°,0.0
2,C2-C3-N4-C5 -116°; N4-C5-C6-C7 0°; C5-C6-C7-C8 -179°; C6-C7-C8-C9 86°,0.1
3,C2-C3-N4-C5 -108°; N4-C5-C6-C7 -91°; C5-C6-C7-C8 -58°; C6-C7-C8-C9 -83°,0.6
4,C2-C3-N4-C5 116°; N4-C5-C6-C7 107°; C5-C6-C7-C8 60°; C6-C7-C8-C9 79°,0.9

O=C(O)c1cccc(OC(=O)[C@H]2C[C@H](Cl)CCN2)c1C(F)(F)F:

conformer,shape,energy above the lowest (kJ/mol)
1,O1-C2-O3-H24 3°; O1-C2-C4-C5 80°; C7-C8-O9-C10 74°; C8-O9-C10-O11 -3°; O9-C10-C12-C13 42°; C10 on C12 equatorial; Cl15 on C14 axial,0.0
2,O1-C2-O3-H24 -3°; O1-C2-C4-C5 -72°; C7-C8-O9-C10 -71°; C8-O9-C10-O11 1°; O9-C10-C12-C13 -166°; C10 on C12 equatorial; Cl15 on C14 axial,0.4
3,O1-C2-O3-H24 1°; O1-C2-C4-C5 109°; C7-C8-O9-C10 69°; C8-O9-C10-O11 -1°; O9-C10-C12-C13 -173°; C10 on C12 equatorial; Cl15 on C14 axial,1.2
4,O1-C2-O3-H24 0°; O1-C2-C4-C5 133°; C7-C8-O9-C10 -100°; C8-O9-C10-O11 -1°; O9-C10-C12-C13 95°; C10 on C12 equatorial; Cl15 on C14 axial,4.4

O=C(O)c1cccc(OC(=O)[C@H]2C[C@@H](Cl)CCN2)c1C(F)(F)F:

conformer,shape,energy above the lowest (kJ/mol)
1,O1-C2-O3-H24 -4°; O1-C2-C4-C5 -53°; C7-C8-O9-C10 73°; C8-O9-C10-O11 -3°; O9-C10-C12-C13 40°; C10 on C12 equatorial; Cl15 on C14 equatorial,0.0
2,O1-C2-O3-H24 0°; O1-C2-C4-C5 123°; C7-C8-O9-C10 76°; C8-O9-C10-O11 -2°; O9-C10-C12-C13 45°; C10 on C12 equatorial; Cl15 on C14 equatorial,1.7
3,O1-C2-O3-H24 -4°; O1-C2-C4-C5 -69°; C7-C8-O9-C10 -73°; C8-O9-C10-O11 0°; O9-C10-C12-C13 -133°; C10 on C12 axial; Cl15 on C14 axial,2.9
4,O1-C2-O3-H24 -1°; O1-C2-C4-C5 -121°; C7-C8-O9-C10 -76°; C8-O9-C10-O11 3°; O9-C10-C12-C13 40°; C10 on C12 equatorial; Cl15 on C14 equatorial,4.0
5,O1-C2-O3-H24 -4°; O1-C2-C4-C5 -58°; C7-C8-O9-C10 69°; C8-O9-C10-O11 -1°; O9-C10-C12-C13 -172°; C10 on C12 equatorial; Cl15 on C14 equatorial,4.5